# Proton affinities, computed (gas phase, 298.15 K, from a machine-learned potential, ±0.5 kcal/mol)

## CS(=O)(=O)C1CCCCC1Cl

| ion formed | atom | proton affinity (kcal/mol) |
| --- | --- | --- |
| CS(=O)(=[OH+])C1CCCCC1Cl | O | 200.3 |

## CSCCC(C)C(C)(C)C

| ion formed | atom | proton affinity (kcal/mol) |
| --- | --- | --- |
| C[SH+]CCC(C)C(C)(C)C | S | 205.0 |

## C=CN1CCC(OC(C)=O)CC1

| ion formed | atom | proton affinity (kcal/mol) |
| --- | --- | --- |
| C=C[NH+]1CCC(OC(C)=O)CC1 | N | 223.0 |

## O=C(NC1CCNCOC1)c1cnccn1

| ion formed | atom | proton affinity (kcal/mol) |
| --- | --- | --- |
| O=C(NC1CCNC[OH+]C1)c1cnccn1 | O | 223.3 |
| O=C(NC1CC[NH2+]COC1)c1cnccn1 | N | 222.9 |
| O=C(NC1CCNCOC1)c1cncc[nH+]1 | N | 217.9 |
| O=C(NC1CCNCOC1)c1c[nH+]ccn1 | N | 213.7 |